Calculated reaction energies (isolated molecules, 298.15 K, ±0.03 eV)

reaction: type; heat of reaction (eV); ΔG (eV)
CCCNC(=O)C(C)C(F)(F)F + water (O) → CC(C(=O)O)C(F)(F)F + CCCN: hydrolysis of the C(=O)-N bond; 0.377; 0.295
CCCNC(=O)C(C)C(F)(F)F + chlorine (ClCl) → CCCNC(=O)C(C)(Cl)C(F)(F)F + hydrogen chloride (Cl): chlorination of a saturated carbon; -1.142; -1.096
CCCNC(=O)C(C)C(F)(F)F + methane (C) → CCCNC(=O)C(C)C + fluoroform (FC(F)F): exchange of groups with methane; 0.297; 0.192
CCCNC(=O)C(C)C(F)(F)F + chlorine (ClCl) → CCC(Cl)NC(=O)C(C)C(F)(F)F + hydrogen chloride (Cl): chlorination of a saturated carbon; -1.375; -1.342
CSC1CCCCC1C(C)C + chlorine (ClCl) → CC(C)C1CCCCC1SCCl + hydrogen chloride (Cl): chlorination of a saturated carbon; -1.190; -1.153
CSC1CCCCC1C(C)C + hydrogen peroxide (OO) → CC(C)C1CCCCC1S(C)=O + water (O): oxidation of the sulfur atom with hydrogen peroxide; -2.246; -2.187
CSC1CCCCC1C(C)C + methane (C) → propane (CCC) + CSC1CCCCC1C: exchange of groups with methane; 0.115; 0.013
CSC1CCCCC1C(C)C + methane (C) → ethane (CC) + CCC1CCCCC1SC: exchange of groups with methane; 0.137; 0.088
CP(C)c1c(N(N)CO)cc(F)c2nncnc12 + chlorine (ClCl) → CP(CCl)c1c(N(N)CO)cc(F)c2nncnc12 + hydrogen chloride (Cl): chlorination of a saturated carbon; -1.130; -1.104
CP(C)c1c(N(N)CO)cc(F)c2nncnc12 + nitric acid (O[N+](=O)[O-]) → CP(C)c1c(N(N)CO)cc(F)c2nnc([N+](=O)[O-])nc12 + water (O): nitration of the aromatic ring with nitric acid; -0.954; -0.903
CP(C)c1c(N(N)CO)cc(F)c2nncnc12 + nitric acid (O[N+](=O)[O-]) → CP(C)c1c(N(N)CO)c([N+](=O)[O-])c(F)c2nncnc12 + water (O): nitration of the aromatic ring with nitric acid; -0.821; -0.737
CP(C)c1c(N(N)CO)cc(F)c2nncnc12 + chlorine (ClCl) → CP(C)c1c(N(N)CO)c(Cl)c(F)c2nncnc12 + hydrogen chloride (Cl): chlorination of the aromatic ring; -0.874; -0.853
COC(O)Cc1ccc(F)cc1 → COC=Cc1ccc(F)cc1 + water (O): loss of water; 0.615; 0.125
COC(O)Cc1ccc(F)cc1 + chlorine (ClCl) → OC(Cc1ccc(F)cc1)OCCl + hydrogen chloride (Cl): chlorination of a saturated carbon; -1.393; -1.349
COC(O)Cc1ccc(F)cc1 + chlorine (ClCl) → COC(O)(Cl)Cc1ccc(F)cc1 + hydrogen chloride (Cl): chlorination of a saturated carbon; -1.413; -1.383
COC(O)Cc1ccc(F)cc1 + nitric acid (O[N+](=O)[O-]) → COC(O)Cc1ccc(F)cc1[N+](=O)[O-] + water (O): nitration of the aromatic ring with nitric acid; -1.147; -1.073